Conformers, computed (isolated molecules, atoms numbered as in the SMILES, hydrogens last, ±0.4 kJ/mol)

CC(C)(C)[C@@H](O)[P@@](CCl)[C@@H]1CC[C@@H](CCO)CO1

| conformer | shape | relative energy (kJ/mol) |
| --- | --- | --- |
| 1 | C1-C2-C5-O6 -179°; C2-C5-O6-H29 -172°; C2-C5-P7-C8 105°; C5-P7-C8-Cl9 175°; C5-P7-C10-C11 90°; P7 on C10 equatorial; C14 on C13 equatorial; hydrogen bond O6-H···O18 1.93 Å | 0.0 |
| 2 | C1-C2-C5-O6 174°; C2-C5-O6-H29 166°; C2-C5-P7-C8 137°; C5-P7-C8-Cl9 -76°; C5-P7-C10-C11 75°; P7 on C10 equatorial; C14 on C13 equatorial; hydrogen bond O6-H···O18 1.87 Å | 4.8 |
| 3 | C1-C2-C5-O6 -175°; C2-C5-O6-H29 87°; C2-C5-P7-C8 179°; C5-P7-C8-Cl9 -178°; C5-P7-C10-C11 104°; P7 on C10 equatorial; C14 on C13 equatorial; hydrogen bond O6-H···O18 1.89 Å | 9.4 |
| 4 | C1-C2-C5-O6 -51°; C2-C5-O6-H29 87°; C2-C5-P7-C8 179°; C5-P7-C8-Cl9 -178°; C5-P7-C10-C11 104°; P7 on C10 equatorial; C14 on C13 equatorial; hydrogen bond O6-H···O18 1.88 Å | 9.5 |
| 5 | C1-C2-C5-O6 -62°; C2-C5-O6-H29 105°; C2-C5-P7-C8 107°; C5-P7-C8-Cl9 -169°; C5-P7-C10-C11 -165°; P7 on C10 equatorial; C14 on C13 equatorial; hydrogen bond O6-H···O18 1.88 Å | 13.8 |

CC(C)(C)[C@@H](O)[Si](C)(C)c1ccoc1[C@@H](CF)n1cncn1

| conformer | shape | relative energy (kJ/mol) |
| --- | --- | --- |
| 1 | C1-C2-C5-O6 53°; C2-C5-O6-H33 -92°; C2-C5-Si7-C8 37°; C5-Si7-C10-C11 -136°; O13-C14-C15-C16 -43°; hydrogen bond O6-H···N22 2.00 Å | 0.0 |
| 2 | C1-C2-C5-O6 51°; C2-C5-O6-H33 -72°; C2-C5-Si7-C8 167°; C5-Si7-C10-C11 115°; O13-C14-C15-C16 -61° | 8.0 |
| 3 | C1-C2-C5-O6 67°; C2-C5-O6-H33 -164°; C2-C5-Si7-C8 -173°; C5-Si7-C10-C11 134°; O13-C14-C15-C16 -19° | 9.1 |
| 4 | C1-C2-C5-O6 170°; C2-C5-O6-H33 -80°; C2-C5-Si7-C8 39°; C5-Si7-C10-C11 142°; O13-C14-C15-C16 118° | 9.7 |
| 5 | C1-C2-C5-O6 180°; C2-C5-O6-H33 -65°; C2-C5-Si7-C8 -56°; C5-Si7-C10-C11 -119°; O13-C14-C15-C16 -51° | 12.0 |

CC(C)(C)[C@@H](O)c1cccc(NCC(=O)c2ccsn2)c1

| conformer | shape | relative energy (kJ/mol) |
| --- | --- | --- |
| 1 | C1-C2-C5-O6 -62°; C2-C5-O6-H32 175°; C2-C5-C7-C8 95°; C10-C11-N12-C13 -165°; C11-N12-C13-C14 62° | 0.0 |
| 2 | C1-C2-C5-O6 61°; C2-C5-O6-H32 175°; C2-C5-C7-C8 -85°; C10-C11-N12-C13 159°; C11-N12-C13-C14 -51° | 1.0 |
| 3 | C1-C2-C5-O6 59°; C2-C5-O6-H32 176°; C2-C5-C7-C8 93°; C10-C11-N12-C13 -18°; C11-N12-C13-C14 -163° | 1.3 |
| 4 | C1-C2-C5-O6 58°; C2-C5-O6-H32 -61°; C2-C5-C7-C8 91°; C10-C11-N12-C13 164°; C11-N12-C13-C14 -162° | 6.4 |
| 5 | C1-C2-C5-O6 176°; C2-C5-O6-H32 174°; C2-C5-C7-C8 -87°; C10-C11-N12-C13 25°; C11-N12-C13-C14 66° | 7.6 |

CC(C)(C)[C@@H](O)c1ncc(F)cc1B(O)OC#Cc1ccccc1

| conformer | shape | relative energy (kJ/mol) |
| --- | --- | --- |
| 1 | C1-C2-C5-O6 -65°; C2-C5-O6-H35 -136°; C2-C5-C7-N8 70°; C12-C13-B14-O15 70°; C13-B14-O15-H38 -164° | 0.0 |
| 2 | C1-C2-C5-O6 -71°; C2-C5-O6-H35 -100°; C2-C5-C7-N8 52°; C12-C13-B14-O15 78°; C13-B14-O15-H38 -154° | 0.1 |
| 3 | C1-C2-C5-O6 -67°; C2-C5-O6-H35 -133°; C2-C5-C7-N8 68°; C12-C13-B14-O15 69°; C13-B14-O15-H38 -163° | 0.1 |
| 4 | C1-C2-C5-O6 -60°; C2-C5-O6-H35 -147°; C2-C5-C7-N8 75°; C12-C13-B14-O15 -80°; C13-B14-O15-H38 -13° | 1.7 |
| 5 | C1-C2-C5-O6 47°; C2-C5-O6-H35 37°; C2-C5-C7-N8 44°; C12-C13-B14-O15 78°; C13-B14-O15-H38 13° | 4.2 |